# Conformers, computed (gas phase, atoms numbered as in the SMILES, hydrogens last, from a machine-learned potential, ±0.4 kJ/mol)

## O=C(Cc1csc(O)c1B(O)O)c1ccccc1

conformer	shape	ΔE (kJ/mol)
1	O1-C2-C3-C4 -92°; C2-C3-C4-C5 -103°; S6-C7-O8-H22 -174°; C7-C9-B10-O11 168°; C9-B10-O11-H23 -14°; hydrogen bond O8-H···O12 1.81 Å; hydrogen bond O11-H···O1 1.76 Å	0.0
2	O1-C2-C3-C4 8°; C2-C3-C4-C5 -112°; S6-C7-O8-H22 177°; C7-C9-B10-O11 3°; C9-B10-O11-H23 -180°; hydrogen bond O8-H···O11 1.89 Å	31.6
3	O1-C2-C3-C4 -105°; C2-C3-C4-C5 38°; S6-C7-O8-H22 180°; C7-C9-B10-O11 -178°; C9-B10-O11-H23 -180°; hydrogen bond O8-H···O12 1.86 Å	33.2
4	O1-C2-C3-C4 104°; C2-C3-C4-C5 -23°; S6-C7-O8-H22 -179°; C7-C9-B10-O11 -1°; C9-B10-O11-H23 -179°; hydrogen bond O8-H···O11 1.86 Å	33.7

## O=C(O)[C@@]1(COc2cnccn2)NCCC[C@@H]1/C=N/O

conformer	shape	ΔE (kJ/mol)
1	O1-C2-O3-H21 174°; O1-C2-C4-C5 97°; C2-C4-C5-O6 -73°; C4-C5-O6-C7 -179°; C5-O6-C7-C8 -179°; C2 on C4 axial; C5 on C4 equatorial; C18 on C17 axial; hydrogen bond O3-H···N13 1.96 Å	0.0
2	O1-C2-O3-H21 -179°; O1-C2-C4-C5 82°; C2-C4-C5-O6 57°; C4-C5-O6-C7 98°; C5-O6-C7-C8 176°; C2 on C4 axial; C5 on C4 equatorial; C18 on C17 axial; hydrogen bond O3-H···N13 1.93 Å	0.9
3	O1-C2-O3-H21 176°; O1-C2-C4-C5 94°; C2-C4-C5-O6 -74°; C4-C5-O6-C7 97°; C5-O6-C7-C8 -175°; C2 on C4 axial; C5 on C4 equatorial; C18 on C17 axial; hydrogen bond O3-H···N13 1.96 Å	1.6
4	O1-C2-O3-H21 -180°; O1-C2-C4-C5 92°; C2-C4-C5-O6 65°; C4-C5-O6-C7 179°; C5-O6-C7-C8 178°; C2 on C4 equatorial; C5 on C4 axial; C18 on C17 equatorial; hydrogen bond O3-H···N13 1.99 Å	15.5
5	O1-C2-O3-H21 180°; O1-C2-C4-C5 75°; C2-C4-C5-O6 58°; C4-C5-O6-C7 -177°; C5-O6-C7-C8 179°; hydrogen bond O3-H···N13 1.86 Å	18.5

## O=C(O)[C@@]1(COc2cnccn2)NCCC[C@H]1/C=N/O

conformer	shape	ΔE (kJ/mol)
1	O1-C2-O3-H21 1°; O1-C2-C4-C5 -114°; C2-C4-C5-O6 58°; C4-C5-O6-C7 179°; C5-O6-C7-C8 -180°; C2 on C4 axial; C5 on C4 equatorial; C18 on C17 equatorial	0.0
2	O1-C2-O3-H21 -1°; O1-C2-C4-C5 -117°; C2-C4-C5-O6 59°; C4-C5-O6-C7 176°; C5-O6-C7-C8 -180°; C2 on C4 equatorial; C5 on C4 axial; C18 on C17 axial	6.3
3	O1-C2-O3-H21 1°; O1-C2-C4-C5 -15°; C2-C4-C5-O6 175°; C4-C5-O6-C7 179°; C5-O6-C7-C8 178°; C2 on C4 axial; C5 on C4 equatorial; C18 on C17 equatorial	14.3
4	O1-C2-O3-H21 -2°; O1-C2-C4-C5 89°; C2-C4-C5-O6 -68°; C4-C5-O6-C7 98°; C5-O6-C7-C8 -177°; C2 on C4 equatorial; C5 on C4 axial; C18 on C17 axial	19.1

## O=C(O)[C@@]1(COc2cnccn2)NCCC[C@H]1/C=N\O

conformer	shape	ΔE (kJ/mol)
1	O1-C2-O3-H21 -179°; O1-C2-C4-C5 88°; C2-C4-C5-O6 56°; C4-C5-O6-C7 179°; C5-O6-C7-C8 177°; C2 on C4 axial; C5 on C4 equatorial; C18 on C17 equatorial; hydrogen bond O3-H···N13 1.97 Å	0.0
2	O1-C2-O3-H21 0°; O1-C2-C4-C5 -31°; C2-C4-C5-O6 -62°; C4-C5-O6-C7 -165°; C5-O6-C7-C8 174°; C2 on C4 axial; C5 on C4 equatorial; C18 on C17 equatorial	21.4
3	O1-C2-O3-H21 -179°; O1-C2-C4-C5 69°; C2-C4-C5-O6 92°; C4-C5-O6-C7 -85°; C5-O6-C7-C8 178°; hydrogen bond O3-H···N13 1.86 Å	24.3
4	O1-C2-O3-H21 -2°; O1-C2-C4-C5 74°; C2-C4-C5-O6 62°; C4-C5-O6-C7 178°; C5-O6-C7-C8 -180°	25.2
5	O1-C2-O3-H21 -4°; O1-C2-C4-C5 -150°; C2-C4-C5-O6 169°; C4-C5-O6-C7 114°; C5-O6-C7-C8 175°; C2 on C4 axial; C5 on C4 equatorial; C18 on C17 equatorial	26.4

## Nc1cccc(NC(=O)C[N+](=O)[O-])c1

conformer	shape	ΔE (kJ/mol)
1	H15-N1-C2-C3 -158°; C5-C6-N7-C8 177°; C6-N7-C8-O9 2°; N7-C8-C10-N11 38°; C8-C10-N11-O12 -66°; hydrogen bond N7-H···O12 2.01 Å	0.0
2	H15-N1-C2-C3 -27°; C5-C6-N7-C8 178°; C6-N7-C8-O9 -1°; N7-C8-C10-N11 -35°; C8-C10-N11-O12 -114°; hydrogen bond N7-H···O13 2.01 Å	0.2
3	H15-N1-C2-C3 -156°; C5-C6-N7-C8 2°; C6-N7-C8-O9 -2°; N7-C8-C10-N11 -37°; C8-C10-N11-O12 -114°; hydrogen bond N7-H···O13 2.01 Å	2.7
4	H15-N1-C2-C3 -157°; C5-C6-N7-C8 -1°; C6-N7-C8-O9 2°; N7-C8-C10-N11 37°; C8-C10-N11-O12 113°; hydrogen bond N7-H···O13 2.01 Å	3.0

## O=[N+]([O-])[C@@]12CCC[C@@H]1CC[C@@H]1CCC[C@H]12

conformer	shape	ΔE (kJ/mol)
1	O1-N2-C4-C5 -155°; N2 on C4 axial; C5 on C4 equatorial; C7 on C8 axial; C12 on C11 equatorial; C14 on C15 equatorial	0.0
2	O1-N2-C4-C5 31°; N2 on C4 axial; C5 on C4 equatorial; C7 on C8 axial; C12 on C11 equatorial; C14 on C15 equatorial	0.1
3	O1-N2-C4-C5 -153°; N2 on C4 axial; C5 on C4 equatorial; C7 on C8 axial; C12 on C11 equatorial; C14 on C15 equatorial	1.8
4	O1-N2-C4-C5 26°	9.9
5	O1-N2-C4-C5 28°	12.6